## Enthalpies of homolysis, computed (gas phase, 298.15 K, some bonds left out, machine-learned potential, ±0.5 kcal/mol)

### CN(C)c1nncs1

bond: radicals formed | enthalpy of homolysis (kcal/mol)
C-H: CN(C)c1nn[c]s1 + hydrogen atom, [H] | 113.0
C-N: C[N]C + [c]1nncs1 | 101.5
C-H: [CH2]N(C)c1nncs1 + hydrogen atom, [H] | 91.5
C-N: methyl radical, [CH3] + C[N]c1nncs1 | 73.3

### CN(C)c1nnn[nH]1

C-N: C[N]C + [c]1nnn[nH]1 | 107.7
C-H: [CH2]N(C)c1nnn[nH]1 + hydrogen atom, [H] | 92.5
N-H: CN(C)C1=NN=N[N]1 + hydrogen atom, [H] | 87.4

### CN(C)c1nnnc2c1SC(OCO)CC2

O-H: CN(C)c1nnnc2c1SC(OC[O])CC2 + hydrogen atom, [H] | 103.2
C-H: CN(C)c1nnnc2c1SC(OCO)[CH]C2 + hydrogen atom, [H] | 98.5
C-O: [CH2]OC1CCc2nnnc(N(C)C)c2S1 + hydroxyl radical, [OH] | 97.2
C-H: CN(C)c1nnnc2c1SC(O[CH]O)CC2 + hydrogen atom, [H] | 96.7
C-N: C[N]C + OCOC1CCc2nnn[c]c2S1 | 93.7
C-H: CN(C)c1nnnc2c1S[C](OCO)CC2 + hydrogen atom, [H] | 93.1
C-H: [CH2]N(C)c1nnnc2c1SC(OCO)CC2 + hydrogen atom, [H] | 92.6
C-H: CN(C)c1nnnc2c1SC(OCO)C[CH]2 + hydrogen atom, [H] | 87.6
C-O: CN(C)c1nnnc2c1SC([O])CC2 + [CH2]O | 86.9
C-O: CN(C)c1nnnc2c1S[CH]CC2 + [O]CO | 78.2
C-N: methyl radical, [CH3] + C[N]c1nnnc2c1SC(OCO)CC2 | 71.6

### CN(C)c1nnnc2ccc(F)c(C(NB(O)O)C3CCCC3)c12

B-O: CN(C)c1nnnc2ccc(F)c(C(N[B]O)C3CCCC3)c12 + hydroxyl radical, [OH] | 145.0
B-N: CN(C)c1nnnc2ccc(F)c(C([NH])C3CCCC3)c12 + O[B]O | 126.0
C-F: CN(C)c1nnnc2cc[c]c(C(NB(O)O)C3CCCC3)c12 + fluorine atom, [F] | 123.5
O-H: CN(C)c1nnnc2ccc(F)c(C(NB([O])O)C3CCCC3)c12 + hydrogen atom, [H] | 117.2
C-H: CN(C)c1nnnc2[c]cc(F)c(C(NB(O)O)C3CCCC3)c12 + hydrogen atom, [H] | 116.1
C-H: CN(C)c1nnnc2c[c]c(F)c(C(NB(O)O)C3CCCC3)c12 + hydrogen atom, [H] | 114.9
N-H: CN(C)c1nnnc2ccc(F)c(C([N]B(O)O)C3CCCC3)c12 + hydrogen atom, [H] | 109.5
C-H: CN(C)c1nnnc2ccc(F)c(C(NB(O)O)C3C[CH]CC3)c12 + hydrogen atom, [H] | 96.2
C-H: CN(C)c1nnnc2ccc(F)c(C(NB(O)O)C3[CH]CCC3)c12 + hydrogen atom, [H] | 96.1
C-H: CN(C)c1nnnc2ccc(F)c(C(NB(O)O)[C]3CCCC3)c12 + hydrogen atom, [H] | 93.9
C-H: [CH2]N(C)c1nnnc2ccc(F)c(C(NB(O)O)C3CCCC3)c12 + hydrogen atom, [H] | 93.2
C-C: CN(C)c1nnnc2ccc(F)[c]c12 + OB(O)N[CH]C1CCCC1 | 93.1
C-H: CN(C)c1nnnc2ccc(F)c([C](NB(O)O)C3CCCC3)c12 + hydrogen atom, [H] | 86.4
C-N: CN(C)c1nnnc2ccc(F)c([CH]C3CCCC3)c12 + [NH]B(O)O | 83.5
C-N: methyl radical, [CH3] + C[N]c1nnnc2ccc(F)c(C(NB(O)O)C3CCCC3)c12 | 74.2
C-C: CN(C)c1nnnc2ccc(F)c([CH]NB(O)O)c12 + [CH]1CCCC1 | 63.5

### CN(C)c1nnno1

C-H: [CH2]N(C)c1nnno1 + hydrogen atom, [H] | 94.6
C-N: methyl radical, [CH3] + C[N]c1nnno1 | 82.5

### CN(C)c1nnon1

C-N: C[N]C + [c]1nnon1 | 111.2
C-H: [CH2]N(C)c1nnon1 + hydrogen atom, [H] | 93.4

### CN(C)c1nsc(OC(N)=O)n1

N-H: CN(C)c1nsc(OC([NH])=O)n1 + hydrogen atom, [H] | 115.1
C-N: CN(C)c1nsc(O[C]=O)n1 + amino radical, [NH2] | 107.6
C-N: C[N]C + NC(=O)Oc1n[c]ns1 | 103.6
C-O: CN(C)c1n[c]sn1 + NC([O])=O | 102.2
C-H: [CH2]N(C)c1nsc(OC(N)=O)n1 + hydrogen atom, [H] | 92.1
C-N: methyl radical, [CH3] + C[N]c1nsc(OC(N)=O)n1 | 77.7
C-O: CN(C)c1nsc([O])n1 + N[C]=O | 64.0

### CN(C)c1nscc1Br

C-H: CN(C)c1ns[c]c1Br + hydrogen atom, [H] | 117.2
C-N: C[N]C + Brc1[c]nsc1 | 98.3
C-H: [CH2]N(C)c1nscc1Br + hydrogen atom, [H] | 93.1
C-Br: CN(C)c1[c]csn1 + bromine atom, [Br] | 80.5
C-N: methyl radical, [CH3] + C[N]c1nscc1Br | 71.8